Calculated conformers of CS[C@H]1CCC(=O)[C@@H](C(N)=O)C1 (gas phase, atoms numbered as in the SMILES, hydrogens last, machine-learned potential, ±0.4 kJ/mol):

conformer: shape, relative energy (kJ/mol)
- 1: C1-S2-C3-C4 173°; C6-C8-C9-N10 10°; C8-C9-N10-H22 -8°; hydrogen bond N10-H···O7 1.92 Å, 0.0
- 2: C1-S2-C3-C4 68°; C6-C8-C9-N10 15°; C8-C9-N10-H22 -12°; hydrogen bond N10-H···O7 1.93 Å, 2.8
- 3: C1-S2-C3-C4 -66°; C6-C8-C9-N10 15°; C8-C9-N10-H22 -177°; hydrogen bond N10-H···O7 1.92 Å, 4.2